A distorted molecule: computed forces (eV/Å, ±0.009) and positions (Å); atoms in the order of the SMILES, hydrogens last

O=C(CCCCO)OO

Energy above the relaxed shape: 0.518 eV

19
forces, positions
O -0.001 0.004 -0.011 1.231 1.292 0.791
C -0.007 0.006 0.087 0.363 1.590 -0.003
C -0.061 -0.131 -0.194 -0.177 0.743 -1.111
C -0.861 -1.843 -2.508 -1.170 -0.307 -0.584
C -0.092 -0.133 -0.237 -0.652 -1.221 0.525
C 0.019 -0.049 -0.007 0.500 -2.132 0.133
O 0.011 0.042 0.018 1.681 -1.441 -0.238
O -0.010 -0.007 -0.017 -0.264 2.775 0.058
O 0.004 -0.005 -0.008 0.225 3.559 1.159
H -0.009 0.010 0.011 0.672 0.254 -1.581
H -0.002 -0.005 0.006 -0.675 1.387 -1.833
H -0.053 -0.122 -0.164 -2.063 0.210 -0.228
H 1.065 2.163 3.013 -1.538 -1.038 -1.607
H -0.001 0.058 -0.015 -0.360 -0.631 1.396
H 0.004 0.007 0.003 -1.477 -1.857 0.851
H -0.012 0.025 0.030 0.221 -2.734 -0.734
H -0.004 0.008 0.006 0.707 -2.820 0.958
H 0.004 -0.026 -0.020 1.806 -0.705 0.371
H 0.006 -0.002 0.007 0.910 2.953 1.510

Bond to hydrogen, length, relaxed length, force on H away from its neighbour:
C3–H10 1.087 1.087 -0.016
C3–H11 1.088 1.088 -0.006
C4–H12 1.092 1.092 -0.068
C4–H13 1.310 1.091 -3.859
C5–H14 1.092 1.092 0.019
C5–H15 1.092 1.092 -0.006
C6–H16 1.092 1.092 -0.035
C6–H17 1.094 1.094 -0.001
O7–H18 0.963 0.963 -0.032
O9–H19 0.980 0.980 0.008